# Tautomeric equilibria, computed (gas phase, 298.15 K, from a machine-learned potential, ±2 kJ/mol)

tautomer A                   tautomer B                      ΔH (A to B) (kJ/mol)  ΔG (A to B) (kJ/mol)  B at equilibrium (%)
CNC(=O)C(C)N                 CNC(O)=C(C)N                    105                   107                   <1
CNC(=O)C(C)N                 C=C(N)C(O)NC                    108                   112                   <1
CNC(=O)C(C)N                 CNC(O)C(C)=N                    85                    87                    <1
CNC(=O)C(C)N                 CN=C(O)C(C)N                    56                    57                    <1
CC(=O)OC(O)C(=O)OCC(F)(F)F   CC(=O)OC(=O)C(O)OCC(F)(F)F      37                    39                    <1
CC(=O)OC(O)C(=O)OCC(F)(F)F   C=C(O)OC(O)C(=O)OCC(F)(F)F      110                   112                   <1
CC(=O)OC(O)C(=O)OCC(F)(F)F   C=C(O)OC(O)=C(O)OCC(F)(F)F      235                   237                   <1
CC(=O)OC(O)C(=O)OCC(F)(F)F   CC(=O)OC(O)=C(O)OCC(F)(F)F      126                   125                   <1
CC(=O)OCC(=O)c1cccc(S)c1     C=C(O)OCC(=O)c1cccc(S)c1        114                   116                   <1
CC(=O)OCC(=O)c1cccc(S)c1     C=C(O)OC=C(O)c1cccc(S)c1        145                   145                   <1
CC(=O)OCC(=O)c1cccc(S)c1     CC(=O)OC=C(O)C1=CC=CC(=S)C1     129                   127                   <1
CC(=O)OCC(=O)c1cccc(S)c1     C=C(O)OC=C(O)C1=CC=CC(=S)C1     237                   238                   <1
COCC(=O)N(C)CC(=O)O          COC=C(O)N(C)CC(=O)O             93                    92                    <1
COCC(=O)N(C)CC(=O)O          COC=C(O)N(C)C=C(O)O             184                   182                   <1
COCC(=O)N(C)CC(=O)O          COCC(=O)N(C)C=C(O)O             88                    89                    <1
CC(=O)C1CCC(C(=O)O)C1        CC(O)=C1CCC(=C(O)O)C1           146                   143                   <1
CC(=O)C1CCC(C(=O)O)C1        CC(=O)C1CCC(=C(O)O)C1           103                   101                   <1
CC(=O)C1CCC(C(=O)O)C1        CC(O)=C1CCC(C(=O)O)C1           39                    39                    <1
CC(=O)C1CCC(C(=O)O)C1        C=C(O)C1CCC(C(=O)O)C1           51                    51                    <1
CCC1CCC(=O)C(C(F)(F)F)C1     CCC1CCC(O)=C(C(F)(F)F)C1        27                    27                    <1
CCC1CCC(=O)C(C(F)(F)F)C1     CCC1CC=C(O)C(C(F)(F)F)C1        37                    38                    <1
NC1CCC(=O)C([N+](=O)[O-])C1  NC1CC=C(O)C([N+](=O)[O-])C1     28                    29                    <1
NC1CCC(=O)C([N+](=O)[O-])C1  NC1CC=C(O)C(=[N+]([O-])O)C1     51                    52                    <1
NC1CCC(=O)C([N+](=O)[O-])C1  NC1CCC(=O)C(=[N+]([O-])O)C1     7                     10                    2
NC1CCC(=O)C([N+](=O)[O-])C1  NC1CCC(O)=C([N+](=O)[O-])C1     -6                    -2                    73
CC(=O)Nc1c[nH]c(NC(C)=O)n1   CC(=O)Nc1ncc(N=C(C)O)[nH]1      55                    57                    <1
CC(=O)Nc1c[nH]c(NC(C)=O)n1   C=C(O)Nc1ncc(N=C(C)O)[nH]1      164                   169                   <1
CC(=O)Nc1c[nH]c(NC(C)=O)n1   CC(O)=Nc1c[nH]c(N=C(C)O)n1      58                    64                    <1
CC(=O)Nc1c[nH]c(NC(C)=O)n1   C=C(O)N=c1[nH]cc(N=C(C)O)[nH]1  192                   197                   <1